## Calculated isomers (isolated molecules, 298.15 K)

### C17H28O2 (±1.2 kJ/mol)

isomer: ΔH relative to the lowest isomer listed (kJ/mol)
O=C(C[C@@H]1CCCO1)C1C[C@H]2CCCCCC[C@@H]2C1: 0.0
O=C(C[C@@H]1CCCO1)C1C[C@@H]2CCCCCC[C@H]2C1: 4.2
O=C(C[C@@H]1CCCO1)[C@H]1C[C@H]2CCCCCC[C@H]2C1: 5.7
O=C(C[C@@H]1CCCO1)[C@@H]1C[C@H]2CCCCCC[C@H]2C1: 12.7

### C8H13NO3 (±0.9 kJ/mol)

CC(=O)O[C@@H]1CCC(=O)[C@@H](N)C1: 0.0
CC(=O)O[C@@H]1CCC(=O)[C@H](N)C1: 1.7

### C10H12OS (±0.9 kJ/mol)

CO/C=C/[C@@H]1C[C@@H]1c1cccs1: 0.0
CO/C=C/[C@@H]1C[C@H]1c1cccs1: 3.2
CO/C=C\[C@@H]1C[C@@H]1c1cccs1: 5.5
CO/C=C\[C@@H]1C[C@H]1c1cccs1: 6.5

### C12H11NO2 (±3 kJ/mol)

CC(=O)[C@@H](O)/C=C/c1ccc(C#N)cc1: 0.0
O[C@@H](/C=C/c1ccco1)c1ccncc1: 65.7
CO[C@@H](C=O)/C=C/c1ccc(C#N)cc1: 85.8
N#CC/C=C/[C@@H](C=O)Oc1ccccc1: 87.3